Calculated positions (Å) and forces (kJ/mol/Å, ±0.9), a distorted molecule. Atoms in the order of the SMILES, hydrogens last

# C=C[C@@H](N/C=C/C=O)[C@H]1CO1

Energy above the relaxed shape: 982.3 kJ/mol

22
positions, forces
C 0.140 2.112 1.627 1262.2 751.3 1253.1
C -0.325 1.554 0.768 -1518.5 -855.5 -1428.2
C 0.017 0.783 -0.419 -402.7 -403.9 7.5
N -0.588 -0.754 -0.505 147.4 393.8 68.3
C -0.263 -1.687 0.404 610.2 524.8 157.1
C 0.810 -1.734 1.271 -48.9 398.8 -140.4
C 1.135 -2.760 2.235 -2197.3 -264.6 -1936.4
O 1.889 -2.664 2.905 2213.5 181.8 2019.2
C -0.257 1.267 -1.756 28.2 271.0 -7.6
C -0.294 0.443 -2.916 608.3 944.0 -663.4
O -1.359 0.958 -2.583 -1190.6 219.3 676.5
H 1.215 1.983 1.551 92.1 69.0 99.3
H -0.197 2.600 2.460 -118.4 109.4 146.2
H -1.461 1.666 0.826 60.7 -53.7 -57.0
H 0.978 0.612 -0.380 516.2 -102.7 -4.5
H -1.449 -0.822 -1.016 -27.5 8.0 25.3
H -0.868 -2.380 0.314 -520.7 -707.9 -34.0
H 1.417 -0.748 1.476 -99.9 -188.0 -71.3
H 0.405 -3.618 2.114 6.4 -55.5 28.6
H -0.056 2.316 -1.824 52.7 38.4 -45.3
H -0.296 1.131 -3.814 334.4 -195.7 -86.2
H -0.139 -0.439 -2.904 192.5 -1082.2 -6.6